Reaction enthalpies from bond strengths, calculated (isolated molecules, 298.15 K, bond dissociation enthalpies in kJ/mol, ±2 kJ/mol)

COc1cccc(C(N)=O)c1 + ClCl -> Cl + COc1cc(Cl)cc(C(N)=O)c1: ΔH -121 kJ/mol
  broken: H-C in COc1cccc(C(N)=O)c1 472, Cl-Cl in ClCl 242
  formed: H-Cl in Cl 431, C-Cl in COc1cc(Cl)cc(C(N)=O)c1 404

C=C(C)c1ccc(CC#N)[nH]1 + Cl -> C=C(C)Cl + N#CCc1ccc[nH]1: ΔH 46 kJ/mol
  broken: C-C in C=C(C)c1ccc(CC#N)[nH]1 511, Cl-H in Cl 431
  formed: C-Cl in C=C(C)Cl 393, C-H in N#CCc1ccc[nH]1 503

CCc1ncccc1C1CC1 + ClCl -> Cl + CCc1nccc(Cl)c1C1CC1: ΔH -117 kJ/mol
  broken: H-C in CCc1ncccc1C1CC1 466, Cl-Cl in ClCl 242
  formed: H-Cl in Cl 431, C-Cl in CCc1nccc(Cl)c1C1CC1 394